Isomers, computed (isolated molecules, 298.15 K)

**C10H9NO2 (±1 kJ/mol)**

isomer: enthalpy above the lowest of these (kJ/mol)
- N#Cc1ccc(/C=C/COO)cc1: 0
- N#Cc1ccc(/C=C\COO)cc1: 8

**C12H19N7S (±1.3 kJ/mol)**

- C[C@H](c1cc[nH]c1CN)[C@@H](/N=C/c1nnsn1)N(C)C: 0
- C[C@H](c1cc[nH]c1CN)[C@@H](/N=C\c1nnsn1)N(C)C: 9
- C[C@H](c1cc[nH]c1CN)[C@H](/N=C/c1nnsn1)N(C)C: 12
- C[C@H](c1cc[nH]c1CN)[C@H](/N=C\c1nnsn1)N(C)C: 27

**C5H12N2 (±0.7 kJ/mol)**

- CC(C)/C=N/CN: 0
- CC(C)/C=N\CN: 15

**C18H23N5 (±1.4 kJ/mol)**

- CC(C)(C)c1cc(/N=N/c2ncnc3c2CCCCC3)ccn1: 0
- CC(C)(C)c1cc(/N=N\c2ncnc3c2CCCCC3)ccn1: 24

**C5H9NO3 (±1.7 kJ/mol)**

- COCCC(=N)C(=O)O: 0
- CC/C(CC(=O)O)=N/O: 51
- CC(=O)OC/C(C)=N/O: 83
- CC/C(=N/O)OC(C)=O: 83
- CC/C(=N\O)C(=O)OC: 108
- CC(=O)C/C(CO)=N\O: 127
- CC(C)CC(=O)[N+](=O)[O-]: 229
- CC(C)C(=O)C[N+](=O)[O-]: 231

**C8H12S (±0.8 kJ/mol)**

- C=CCS/C=C\C1CC1: 0
- C=CCS/C=C/C1CC1: 5

**C7H11NO3 (±0.9 kJ/mol)**

- CC(=O)C[C@H]1N[C@H]1OC(C)=O: 0
- CC(=O)C[C@H]1N[C@@H]1OC(C)=O: 3

**C9H11NO2S (±1 kJ/mol)**

- CO/C(Cc1cccs1)=N/CC=O: 0
- CO/C(Cc1cccs1)=N\CC=O: 11